Tautomeric equilibria (computed, isolated molecules, 298.15 K, machine-learned potential, ±0.4 kcal/mol):

tautomer A         tautomer B       ΔH (A to B) (kcal/mol)  ΔG (A to B) (kcal/mol)
CP(C)C1CC=C1O      CP(C)C1CCC1=O    -16.2                   -16.2
CP(C)C1=C(O)CC1    CP(C)C1CCC1=O    -12.4                   -12.0
N#CC1CC=C1O        N#CC1CCC1=O      -12.7                   -13.2
N#CC1=C(O)CC1      N#CC1CCC1=O      -7.2                    -7.6
N#CCC1=C(O)CC1     N#CCC1CCC1=O     -11.3                   -11.8
N#CCC1CC=C1O       N#CCC1CCC1=O     -13.4                   -14.0
NC(=O)C1CC=C1O     NC(=O)C1CCC1=O   -15.1                   -15.2
NC(O)=C1CC=C1O     NC(=O)C1CCC1=O   -38.6                   -38.5
N=C(O)C1CC=C1O     NC(=O)C1CCC1=O   -28.3                   -28.7
NC(O)=C1CCC1=O     NC(=O)C1CCC1=O   -11.7                   -12.1
NC1=C(O)CC1        NC1CCC1=O        -11.8                   -10.8
NC1CC=C1O          NC1CCC1=O        -14.1                   -14.4
NC1=CCC1O          NC1CCC1=O        -13.2                   -13.3
N=C1CCC1O          NC1CCC1=O        -8.2                    -8.4
O=C(O)CC1CC=C1O    O=C(O)CC1CCC1=O  -11.4                   -12.0
OC(O)=CC1=C(O)CC1  O=C(O)CC1CCC1=O  -31.7                   -31.8
O=C(O)CC1=C(O)CC1  O=C(O)CC1CCC1=O  -9.7                    -9.9
O=C1CCC1C=C(O)O    O=C(O)CC1CCC1=O  -21.2                   -21.5